Reaction thermochemistry (calculated, isolated molecules, 298.15 K, machine-learned potential, ±0.03 eV):

reaction: type | reaction enthalpy (eV)
O=C1C=C(Cl)C(=O)O1 + bromine, BrBr ⇌ O=C1OC(=O)C(Cl)(Br)C1Br: addition of bromine to the C=C bond | -0.503
O=C1C=C(Cl)C(=O)O1 + water, O ⇌ O=C1OC(=O)C(Cl)C1O: addition of water to the C=C bond | -0.200
O=C(O)C=C(O)CCl + methanol, CO ⇌ COC(=O)C=C(O)CCl + water, O: esterification with methanol | -0.215
O=C(O)C=C(O)CCl + bromine, BrBr ⇌ O=C(O)C(Br)C(O)(Br)CCl: addition of bromine to the C=C bond | -0.532
C#CNC(=O)O + water, O ⇌ aminoacetylene, C#CN + O=C(O)O: hydrolysis of the C(=O)-N bond | 0.085
C#CNC(=O)O + methanol, CO ⇌ C#CNC(=O)OC + water, O: esterification with methanol | -0.208
CCC(=O)C=CCCO + hydrogen, [H][H] ⇌ CCC(O)C=CCCO: hydrogenation of the C=O bond | -0.489
CCC(=O)C=CCCO + bromine, BrBr ⇌ CCC(=O)C(Br)C(Br)CCO: addition of bromine to the C=C bond | -1.093
CC(=O)c1cnnnc1 + hydroxylamine, NO ⇌ CC(=NO)c1cnnnc1 + water, O: oxime formation | -0.437
CC(=O)c1cnnnc1 + chlorine, ClCl ⇌ CC(=O)c1cnnnc1Cl + hydrogen chloride, Cl: chlorination of the aromatic ring | -1.140
CCNS(=O)(=O)CCO ⇌ CCNS(=O)(=O)CC=O + hydrogen, [H][H]: loss of hydrogen from the alcohol | 0.904
CCNS(=O)(=O)CCO + chlorine, ClCl ⇌ CCNS(=O)(=O)C(Cl)CO + hydrogen chloride, Cl: chlorination of a saturated carbon | -1.114
N#CCOC(=O)C(N)O + methane, C ⇌ acetonitrile, CC#N + COC(=O)C(N)O: exchange of groups with methane | -0.160
N#CCOC(=O)C(N)O + water, O ⇌ N#CCO + NC(O)C(=O)O: hydrolysis of the C(=O)-O bond | 0.029
N#CCCl + water, O ⇌ NC(=O)CCl: addition of water to the C≡N bond | -0.997
N#CCCl + methane, C ⇌ acetonitrile, CC#N + chloromethane, CCl: exchange of groups with methane | -0.182